Computed enthalpies of isomers (gas phase, 298.15 K):

C10H9ClO2 (±0.6 kcal/mol)

isomer: relative enthalpy (kcal/mol)
C/C(=C\c1ccc(Cl)cc1)C(=O)O: 0.0
CC(=O)CC(=O)c1ccc(Cl)cc1: 6.2
CC(=O)c1cccc(C(=O)CCl)c1: 7.4
O=C/C=C(\O)Cc1ccc(Cl)cc1: 10.9
O=CC[C@@H](C=O)c1ccc(Cl)cc1: 18.4
Clc1ccc([C@@H]2O[C@H]2[C@@H]2CO2)cc1: 61.4

C6H11BO3 (±0.2 kcal/mol)

C=CC/C=C/OCB(O)O: 0.0
C=CC/C=C\OCB(O)O: 1.0

C5H13NSi2 (±0.18 kcal/mol)

C=C[C@@H]([SiH3])N/C=C/[SiH3]: 0.0
C=C[C@@H]([SiH3])N/C=C\[SiH3]: 1.3

C11H21O2P (±0.2 kcal/mol)

CP(C)[C@@H]1C[C@@H](OCC2CC2)C[C@H]1O: 0.0
CP(C)[C@@H]1C[C@H](OCC2CC2)C[C@@H]1O: 0.8
CP(C)[C@@H]1C[C@@H](OCC2CC2)C[C@@H]1O: 1.6
CP(C)[C@@H]1C[C@H](OCC2CC2)C[C@H]1O: 2.5

C7H14FN3 (±0.2 kcal/mol)

F[C@@H]1CCN[C@@H]2CCN[C@@H]2N1: 0.0
F[C@@H]1CCN[C@H]2CCN[C@H]2N1: 0.1
F[C@@H]1CCN[C@@H]2CCN[C@H]2N1: 1.0
F[C@@H]1CCN[C@H]2CCN[C@@H]2N1: 2.6

C8H17N5OSi (±0.2 kcal/mol)

CC/C(=C/n1nnnc1NO)[Si](C)(C)C: 0.0
CC/C(=C\n1nnnc1NO)[Si](C)(C)C: 0.1